A distorted molecule: computed positions (bohr) and forces (hartree/bohr, ±0.00018); atoms in the order of the SMILES, hydrogens last

C=C(C)[C@H](CC=O)C[S@@](C)=O

Energy above the relaxed shape: 0.1207 hartree

25
positions, forces
C 4.458 -0.226 0.433 0.0488 -0.0607 0.0775
C 2.457 0.165 -0.853 -0.0267 0.0399 -0.0373
C 2.574 2.238 -2.675 -0.0980 0.0167 -0.0786
C 0.055 -1.125 -0.565 -0.0448 -0.0550 0.0909
C -1.019 -2.383 -2.895 -0.0041 0.0886 -0.0264
C 1.023 -3.876 -3.980 0.0094 0.0088 -0.1399
O 1.754 -3.436 -6.342 -0.0219 -0.0257 0.1162
C -2.208 0.396 0.858 0.0783 -0.0549 0.0408
S -0.723 1.459 4.046 -0.0397 -0.0185 -0.0342
C -3.809 2.717 5.034 0.0356 -0.0784 0.0547
O -0.516 -0.997 5.346 0.0114 -0.0049 0.0165
H 4.653 -1.720 1.930 -0.0115 0.0124 -0.0163
H 6.151 0.778 0.305 0.0200 0.0204 -0.0119
H 4.167 3.251 -3.046 0.0545 0.0222 0.0104
H 0.991 3.762 -2.395 0.0253 -0.0273 0.0007
H 2.134 1.633 -4.836 0.0031 0.0021 0.0488
H 0.428 -2.843 1.101 -0.0077 0.0432 -0.0475
H -1.802 -0.624 -4.282 0.0257 -0.0544 0.0297
H -2.627 -3.315 -2.228 -0.0235 -0.0268 0.0015
H 1.636 -5.520 -2.908 0.0118 0.0001 -0.0005
H -2.537 2.086 0.105 -0.0253 0.0662 -0.0438
H -3.829 -0.784 1.386 0.0070 0.0045 -0.0052
H -4.966 0.977 5.180 0.0005 0.0114 -0.0122
H -4.410 4.052 3.815 -0.0237 0.0492 -0.0309
H -3.469 3.083 7.031 -0.0043 0.0208 -0.0032